Bonds broken and formed, computed (isolated molecules, 298.15 K, bond dissociation enthalpies in kJ/mol, from a machine-learned potential, ±2 kJ/mol):

NC(=O)C(=O)C1CO1 + water, O → NC(=O)O + formyloxirane, O=CC1CO1
Broken: C-C in NC(=O)C(=O)C1CO1 331.9, O-H in water, O 496.4
Formed: C-O in NC(=O)O 457.1, C-H in formyloxirane, O=CC1CO1 381.7
ΔH = 828.3 - 838.8 = -10.5 kJ/mol

O=C(C(F)F)C1CO1 + hydrogen chloride, Cl → O=C(Cl)C(F)F + ethylene oxide, C1CO1
Broken: C-C in O=C(C(F)F)C1CO1 374.1, Cl-H in hydrogen chloride, Cl 431.1
Formed: C-Cl in O=C(Cl)C(F)F 346.7, C-H in ethylene oxide, C1CO1 434.8
ΔH = 805.2 - 781.5 = 23.7 kJ/mol